## Proton affinities, calculated (gas phase, 298.15 K, ±2 kJ/mol)

### C=CC(SC#N)C1CCC1

| ion formed | atom | proton affinity (kJ/mol) |
| --- | --- | --- |
| C=CC(SC#[NH+])C1CCC1 | N | 829 |
| C=CC([SH+]C#N)C1CCC1 | S | 735 |

### O=S(=O)(NCF)c1cccc(-c2ccccc2)c1

| ion formed | atom | proton affinity (kJ/mol) |
| --- | --- | --- |
| O=S(=[OH+])(NCF)c1cccc(-c2ccccc2)c1 | O | 814 |

### CN(C)C1CCC(=O)C(N)C1

| ion formed | atom | proton affinity (kJ/mol) |
| --- | --- | --- |
| C[NH+](C)C1CCC(=O)C(N)C1 | N | 947 |
| CN(C)C1CCC(=O)C([NH3+])C1 | N | 941 |

### COCOS(=O)(=O)OC

| ion formed | atom | proton affinity (kJ/mol) |
| --- | --- | --- |
| COS(=O)(=O)OC[OH+]C | O | 794 |
| COCOS(=O)(=[OH+])OC | O | 789 |
| COCOS(=O)(=O)[OH+]C | O | 750 |